A distorted molecule: computed positions (Å) and forces (meV/Å, ±9); atoms in the order of the SMILES, hydrogens last

COCCO[SiH2]C(=O)OC:

Energy above the relaxed shape: 2806 meV

{"atoms": ["C", "O", "C", "C", "O", "Si", "C", "O", "O", "C", "H", "H", "H", "H", "H", "H", "H", "H", "H", "H", "H", "H"],
 "positions": [[1.447, 0.476, -1.628], [0.817, 0.766, -0.525], [0.33, 2.117, -0.474], [-0.716, 2.115, 0.592], [-1.922, 1.374, 0.11], [-1.961, -0.214, -0.093], [-0.609, -1.237, 0.898], [-0.658, -0.911, 2.005], [-0.032, -2.211, 0.341], [0.761, -2.955, 1.196], [1.724, -0.482, -1.66], [2.383, 1.209, -1.689], [0.98, 0.812, -2.488], [1.109, 2.754, -0.132], [-0.071, 2.507, -1.393], [-1.066, 3.171, 0.694], [-0.501, 1.682, 1.457], [-3.241, -0.758, -0.253], [-1.37, -0.357, -1.746], [0.215, -3.239, 2.068], [1.609, -2.355, 1.597], [1.163, -3.872, 0.633]],
 "forces": [[4171.0, 4743.0, -1862.0], [-2927.0, 1470.0, 3391.0], [-37.0, -1720.0, 1410.0], [-3442.0, 2125.0, -4365.0], [691.0, 1337.0, 1349.0], [3941.0, -826.0, -4842.0], [-5048.0, 2719.0, -4792.0], [1343.0, 909.0, 6450.0], [1387.0, -1842.0, -1975.0], [2767.0, -1857.0, 392.0], [1075.0, -3647.0, -202.0], [-756.0, -1690.0, 60.0], [-1668.0, 14.0, -1992.0], [1046.0, 696.0, 97.0], [-160.0, -303.0, -633.0], [202.0, -867.0, 301.0], [1584.0, -1485.0, 3638.0], [-1524.0, -453.0, 655.0], [-990.0, -39.0, 2197.0], [-517.0, -489.0, 446.0], [-399.0, -338.0, -567.0], [-737.0, 1541.0, 844.0]]}

Bond to hydrogen, length, relaxed length, force on H away from its neighbour:
C1–H11 0.998 1.085 3807
C1–H12 1.190 1.094 -1638
C1–H13 1.035 1.094 2413
C3–H14 1.063 1.095 1215
C3–H15 1.076 1.096 491
C4–H16 1.117 1.089 -855
C4–H17 0.991 1.092 4168
Si6–H18 1.400 1.472 1495
Si6–H19 1.761 1.473 -2391
C10–H20 1.067 1.087 759
C10–H21 1.114 1.088 -690
C10–H22 1.149 1.084 -1902